## Geometry and vibrations, calculated (gas phase, Å, at the energy minimum)

### CCc1cccc2ccc(P(C)C)cc12, C14H17P

Frequencies (harmonic, cm-1): 32, 60, 86, 117, 139, 158, 186, 194, 204, 213, 224, 278, 287, 331, 351, 386, 435, 469, 509, 519, 525, 586, 633, 675, 689, 715, 722, 765, 792, 802, 826, 846, 856, 872, 883, 915, 918, 927, 968, 975, 980, 990, 1035, 1086, 1094, 1110, 1125, 1169, 1188, 1230, 1260, 1284, 1290, 1315, 1329, 1354, 1362, 1403, 1410, 1414, 1465, 1467, 1471, 1476, 1479, 1481, 1503, 1504, 1517, 1535, 1624, 1633, 1665, 3028, 3030, 3040, 3046, 3085, 3114, 3115, 3118, 3122, 3129, 3129, 3166, 3169, 3178, 3184, 3185, 3199
Zero-point energy: 169.2 kcal/mol
Entropy at 298.15 K (vibrations below 60 cm^-1 counted as 60): 508.1 J/(mol K)
Rotational constants (GHz): 0.935, 0.338, 0.272

32
C14H17P
C -1.898 0.104 2.484
C 1.667 2.958 -2.359
C -2.577 -2.831 0.155
C -1.682 -2.632 -0.861
H 0.206 0.004 3.023
C 0.936 -0.189 -1.868
C -2.645 -1.919 1.229
H -3.237 -3.688 0.141
C -1.827 -0.814 1.294
H 4.342 2.252 -1.088
H -0.849 0.523 4.338
H -0.807 -1.174 3.848
C -0.019 0.532 0.222
H -1.879 1.146 2.159
H 0.150 -1.984 -2.706
C -0.769 -0.148 3.483
C -0.823 -1.508 -0.842
C 3.599 1.459 -1.009
H -2.858 -0.048 2.979
H 3.622 0.864 -1.923
H 3.868 0.824 -0.166
H 0.656 3.357 -2.408
H -1.620 -3.325 -1.690
H -3.360 -2.090 2.024
H -0.056 1.248 1.032
C -0.892 -0.589 0.238
H 2.366 3.782 -2.500
C 0.108 -1.278 -1.887
C 0.880 0.743 -0.799
H 1.805 2.239 -3.167
H 1.637 -0.039 -2.678
P 1.954 2.221 -0.698

### CCc1cccc2cnccc12, C11H11N

Frequencies (harmonic, cm-1): 88, 104, 167, 189, 211, 293, 324, 422, 434, 475, 493, 512, 574, 600, 667, 727, 770, 789, 813, 823, 842, 870, 923, 954, 975, 988, 994, 1034, 1058, 1090, 1108, 1110, 1180, 1203, 1238, 1263, 1286, 1298, 1350, 1371, 1407, 1414, 1419, 1463, 1493, 1502, 1504, 1517, 1532, 1619, 1636, 1667, 3041, 3047, 3086, 3120, 3122, 3145, 3170, 3181, 3183, 3203, 3207
Zero-point energy: 120.5 kcal/mol
Entropy at 298.15 K (vibrations below 60 cm^-1 counted as 60): 401.0 J/(mol K)
Rotational constants (GHz): 1.412, 0.923, 0.587

23
C11H11N
C -1.465 0.591 1.458
H -0.307 -1.821 1.407
H -0.861 2.816 0.081
C 1.569 1.157 -1.585
H 3.023 -1.051 -2.078
C 1.440 -0.103 -0.956
H -1.752 1.570 1.843
C -0.224 1.988 -0.204
H 1.237 -3.560 0.637
H 0.836 3.156 -1.680
C -2.697 -0.110 0.885
N 2.207 -2.389 -0.766
C 0.409 -1.594 0.631
C 2.273 -1.196 -1.307
H -3.456 -0.254 1.653
C -0.386 0.777 0.428
H -2.440 -1.085 0.472
C 1.271 -2.570 0.203
C 0.747 2.186 -1.211
H 2.318 1.290 -2.354
H -3.132 0.484 0.083
C 0.466 -0.303 0.051
H -1.079 0.025 2.308